Vibrations of c1snnc1CC[C@H]1CCCCc2nnoc21, C11H14N4OS (calculated, gas phase, harmonic)

Frequencies (harmonic, cm-1): 11, 28, 35, 52, 136, 143, 171, 212, 229, 269, 303, 328, 352, 368, 393, 473, 493, 510, 525, 566, 599, 634, 660, 682, 692, 715, 743, 788, 800, 828, 830, 874, 896, 898, 949, 970, 983, 998, 1006, 1039, 1063, 1101, 1109, 1126, 1142, 1151, 1169, 1182, 1224, 1241, 1267, 1279, 1283, 1302, 1323, 1347, 1354, 1365, 1381, 1388, 1391, 1400, 1401, 1426, 1441, 1481, 1487, 1490, 1493, 1496, 1498, 1542, 1653, 3003, 3016, 3026, 3027, 3033, 3049, 3061, 3072, 3076, 3082, 3099, 3101, 3133, 3256
Zero-point energy: 653 kJ/mol
Entropy at 298.15 K (vibrations below 60 cm^-1 counted as 60): 507.6 J/(mol K)
Rotational constants (GHz): 0.680, 0.267, 0.245